Bond dissociation enthalpies (calculated, isolated molecules, 298.15 K, from a machine-learned potential, ±0.02 eV):

**CSc1nc(C=O)c[nH]1**

bond	radicals formed	bond dissociation enthalpy (eV)
C-S	[CH3] (methyl radical) + O=Cc1c[nH]c([S])n1	2.857
N-H	CSC1=NC(C=O)=C[N]1 + [H] (hydrogen atom)	3.817
C-H	CSc1nc([C]=O)c[nH]1 + [H] (hydrogen atom)	3.978
C-S	C[S] + O=Cc1c[nH][c]n1	3.997
C-H	[CH2]Sc1nc(C=O)c[nH]1 + [H] (hydrogen atom)	4.160
C-C	CSc1n[c]c[nH]1 + [CH]=O (formyl radical)	4.575
C-H	CSc1nc(C=O)[c][nH]1 + [H] (hydrogen atom)	5.276

**ClC1CC=CCC1**

bond	radicals formed	bond dissociation enthalpy (eV)
C-H	ClC1C[CH]C=CC1 + [H] (hydrogen atom)	3.648
C-H	ClC1[CH]C=CCC1 + [H] (hydrogen atom)	3.654
C-Cl	[Cl] (chlorine atom) + [CH]1CC=CCC1	3.721
C-H	Cl[C]1CC=CCC1 + [H] (hydrogen atom)	4.186
C-H	ClC1[CH]CC=CC1 + [H] (hydrogen atom)	4.270
C-H	ClC1C[C]=CCC1 + [H] (hydrogen atom)	4.761
C-H	ClC1CC=[C]CC1 + [H] (hydrogen atom)	4.771

**CN(C)C1CCCCCCC1**

bond	radicals formed	bond dissociation enthalpy (eV)
C-N	C[N]C + [CH]1CCCCCCC1	3.164
C-N	[CH3] (methyl radical) + C[N]C1CCCCCCC1	3.261
C-H	CN(C)[C]1CCCCCCC1 + [H] (hydrogen atom)	3.804
C-H	[CH2]N(C)C1CCCCCCC1 + [H] (hydrogen atom)	3.967
C-H	CN(C)C1[CH]CCCCCC1 + [H] (hydrogen atom)	4.079
C-H	CN(C)C1CC[CH]CCCC1 + [H] (hydrogen atom)	4.092
C-H	CN(C)C1C[CH]CCCCC1 + [H] (hydrogen atom)	4.093
C-H	CN(C)C1CCC[CH]CCC1 + [H] (hydrogen atom)	4.153